Torsional profiles (computed, isolated molecules, the rest relaxed at each angle, atoms numbered as in the SMILES, hydrogens last, machine-learned potential, ±0.1 kcal/mol)

COc1ccc(C2=NCCO2)cc1

| C5-C6-C7-N8 angle (degrees) | torsional energy (kcal/mol) |
| --- | --- |
| 0 | 0.1 |
| 30 | 1.1 |
| 60 | 4.1 |
| 90 | 6.2 |
| 120 | 4.1 |
| 150 | 1.0 |
| 180 | 0.0 |
| 210 | 1.0 |
| 240 | 4.1 |
| 270 | 6.2 |
| 300 | 4.1 |
| 330 | 1.1 |

CC#CCOC(C)=S

| C4-O5-C6-C7 angle (degrees) | torsional energy (kcal/mol) |
| --- | --- |
| 0 | 8.5 |
| 30 | 9.5 |
| 60 | 12.6 |
| 90 | 13.5 |
| 120 | 9.6 |
| 150 | 2.8 |
| 180 | 0.0 |
| 210 | 2.8 |
| 240 | 9.6 |
| 270 | 13.5 |
| 300 | 12.6 |
| 330 | 9.5 |

COC/C=C/C#N

| O2-C3-C4-C5 angle (degrees) | torsional energy (kcal/mol) |
| --- | --- |
| 0 | 0.0 |
| 30 | 1.4 |
| 60 | 3.6 |
| 90 | 2.8 |
| 120 | 1.6 |
| 150 | 1.9 |
| 180 | 2.6 |
| 210 | 1.9 |
| 240 | 1.6 |
| 270 | 2.8 |
| 300 | 3.6 |
| 330 | 1.4 |